## Isomers (computed, isolated molecules, 298.15 K)

### C11H13ClN2 (±3 kJ/mol)

isomer: enthalpy above the lowest of these (kJ/mol)
CN(C)C[C@@H](C#N)c1ccc(Cl)cc1: 147
Cc1ccc(C[C@@](N)(C#N)CCl)cc1: 76
N#CC[C@@H](CN)Cc1ccc(Cl)cc1: 82
CC(C)(C)c1ccc2nc(Cl)[nH]c2c1: 25
CC(C)(C)c1nc2ccc(Cl)cc2[nH]1: 0

### C5H4N2O (±0.8 kJ/mol)

N#C/N=C\C=C\C=O: 3
N#C/N=C/C=C\C=O: 12
N#C/N=C\C=C/C=O: 16
N#C/N=C/C=C/C=O: 0